# Geometry, computed (gas phase, Å, at the energy minimum)

22
C10H10O2
H 0.878 -1.365 1.928
C 0.789 -0.757 1.040
C -0.371 -0.036 0.822
H -3.104 -1.090 3.425
C 1.700 0.106 -1.037
H 3.700 0.713 -3.811
C -2.611 -0.440 1.460
H 3.704 -0.392 -1.680
C 1.818 -0.680 0.110
H 1.966 1.287 -3.565
H -1.428 1.323 -0.456
C 2.822 0.749 -3.183
C -0.516 0.766 -0.303
O -1.344 -0.083 1.815
C 2.814 0.142 -1.993
C -3.501 -0.421 2.665
H -3.522 0.582 3.085
O -2.939 -0.725 0.343
H -4.499 -0.729 2.377
H 2.728 -1.242 0.275
H 0.399 1.458 -2.094
C 0.517 0.831 -1.222

Structure: C=Cc1ccc(OC(C)=O)cc1